Computed reaction enthalpies from bond strengths (isolated molecules, 298.15 K, bond dissociation enthalpies in kJ/mol, machine-learned potential, ±1.9 kJ/mol)

CC(C)C1=CCCC1 + CCl (chloromethane) → CC(C)(C)C1=CCCC1 + Cl (hydrogen chloride); broken C-H in CC(C)C1=CCCC1 349.9, C-Cl in CCl (chloromethane) 349.7; formed C-C in CC(C)(C)C1=CCCC1 308.1, H-Cl in Cl (hydrogen chloride) 431.1; ΔH 699.6 - 739.2 = -39.6 kJ/mol

CC(CO)CCC#N + [H][H] (hydrogen) → CCC#N + CCCO (1-propanol); broken C-C in CC(CO)CCC#N 377.5, H-H in [H][H] (hydrogen) 435.4; formed C-H in CCC#N 430.4, C-H in CCCO (1-propanol) 414.1; ΔH 812.9 - 844.5 = -31.6 kJ/mol

CSC1=NNCC1 + Cl (hydrogen chloride) → ClC1=NNCC1 + CS (methanethiol); broken C-S in CSC1=NNCC1 374.6, Cl-H in Cl (hydrogen chloride) 431.1; formed C-Cl in ClC1=NNCC1 402.3, S-H in CS (methanethiol) 360.3; ΔH 805.7 - 762.6 = 43.1 kJ/mol